Effects of one substituent, computed (gas phase, 298.15 K, from a machine-learned potential, ±3 kJ/mol):

Bond dissociation enthalpy:

{"substituent": "acetyl", "molecule": "CC(=O)c1cccc(C(=O)NCC(C)(C)C)c1", "product": "CC(=O)c1cccc(C(=O)N[CH]C(C)(C)C)c1 + [H]", "bond_dissociation_enthalpy_kj_per_mol": 392.4}
{"substituent": "carbamoyl", "molecule": "CC(C)(C)CNC(=O)c1cccc(C(N)=O)c1", "product": "CC(C)(C)[CH]NC(=O)c1cccc(C(N)=O)c1 + [H]", "bond_dissociation_enthalpy_kj_per_mol": 392.9}
{"substituent": "methylsulfonyl", "molecule": "CC(C)(C)CNC(=O)c1cccc(S(C)(=O)=O)c1", "product": "CC(C)(C)[CH]NC(=O)c1cccc(S(C)(=O)=O)c1 + [H]", "bond_dissociation_enthalpy_kj_per_mol": 393.0}
{"substituent": "ethyl", "molecule": "CCc1cccc(C(=O)NCC(C)(C)C)c1", "product": "CCc1cccc(C(=O)N[CH]C(C)(C)C)c1 + [H]", "bond_dissociation_enthalpy_kj_per_mol": 393.1}
{"substituent": "chloro", "molecule": "CC(C)(C)CNC(=O)c1cccc(Cl)c1", "product": "CC(C)(C)[CH]NC(=O)c1cccc(Cl)c1 + [H]", "bond_dissociation_enthalpy_kj_per_mol": 393.7}
{"substituent": "hydroxymethyl", "molecule": "CC(C)(C)CNC(=O)c1cccc(CO)c1", "product": "CC(C)(C)[CH]NC(=O)c1cccc(CO)c1 + [H]", "bond_dissociation_enthalpy_kj_per_mol": 393.7}
{"substituent": "cyano", "molecule": "CC(C)(C)CNC(=O)c1cccc(C#N)c1", "product": "CC(C)(C)[CH]NC(=O)c1cccc(C#N)c1 + [H]", "bond_dissociation_enthalpy_kj_per_mol": 395.6}
{"substituent": "formyl", "molecule": "CC(C)(C)CNC(=O)c1cccc(C=O)c1", "product": "CC(C)(C)[CH]NC(=O)c1cccc(C=O)c1 + [H]", "bond_dissociation_enthalpy_kj_per_mol": 399.6}

Esterification with methanol with CO:

{"substituent": "methylsulfonyl", "molecule": "CS(=O)(=O)C(N)C(=O)O", "product": "COC(=O)C(N)S(C)(=O)=O + O", "reaction_enthalpy_kj_per_mol": -23.8}
{"substituent": "4-pyridyl", "molecule": "NC(C(=O)O)c1ccncc1", "product": "COC(=O)C(N)c1ccncc1 + O", "reaction_enthalpy_kj_per_mol": -22.9}
{"substituent": "2-thienyl", "molecule": "NC(C(=O)O)c1cccs1", "product": "COC(=O)C(N)c1cccs1 + O", "reaction_enthalpy_kj_per_mol": -22.6}
{"substituent": "phenyl", "molecule": "NC(C(=O)O)c1ccccc1", "product": "COC(=O)C(N)c1ccccc1 + O", "reaction_enthalpy_kj_per_mol": -22.1}
{"substituent": "H", "molecule": "glycine, NCC(=O)O", "product": "COC(=O)CN + O", "reaction_enthalpy_kj_per_mol": -20.3}
{"substituent": "cyclobutyl", "molecule": "NC(C(=O)O)C1CCC1", "product": "COC(=O)C(N)C1CCC1 + O", "reaction_enthalpy_kj_per_mol": -20.2}
{"substituent": "amino", "molecule": "NC(N)C(=O)O", "product": "COC(=O)C(N)N + O", "reaction_enthalpy_kj_per_mol": -15.9}
{"substituent": "dihydroxyboryl", "molecule": "NC(B(O)O)C(=O)O", "product": "COC(=O)C(N)B(O)O + O", "reaction_enthalpy_kj_per_mol": -7.2}